Calculated enthalpies of isomers of C12H19NO5 (isolated molecules, 298.15 K, ±0.3 kcal/mol)

{"isomer": "N[C@@H](CO)[C@@H]1CCCC[C@H]1C(=O)[C@@H](C=O)C(=O)O", "enthalpy_above_the_lowest_of_these_kcal_per_mol": 1.2}
{"isomer": "N[C@@H](CO)[C@@H]1CCCC[C@@H]1C(=O)[C@H](C=O)C(=O)O", "enthalpy_above_the_lowest_of_these_kcal_per_mol": 0.0}
{"isomer": "N[C@@H](CO)[C@H]1CCCC[C@@H]1C(=O)[C@H](C=O)C(=O)O", "enthalpy_above_the_lowest_of_these_kcal_per_mol": 3.4}
{"isomer": "N[C@@H](CO)[C@H]1CCCC[C@@H]1C(=O)[C@@H](C=O)C(=O)O", "enthalpy_above_the_lowest_of_these_kcal_per_mol": 2.0}